Isomers (computed, gas phase, 298.15 K):

C8H14N2O (±0.2 kcal/mol):

isomer: ΔH relative to the lowest isomer listed (kcal/mol)
CC(C)(C)C/C(CC#N)=N/O: 0.0
CC(C)(C)C/C(CC#N)=N\O: 0.5

C11H18N4O4S (±0.9 kcal/mol):

CCCC(C)(C)NS(=O)(=O)c1ncnc(C(=O)OC)n1: 0.0
CCO[C@]12CCN[C@H]1c1[nH]c(S(C)(=O)=O)nc1NCO2: 10.1
N#C[C@H]1C[C@H](NO)N[C@H](C(=O)O)[C@@H]2[C@@H](O)SCN[C@H]2C1: 27.7

C10H15F3N2O4S (±0.3 kcal/mol):

CS[C@H](c1nnc(O)o1)[C@@H](OC(C)(C)C)OC(F)(F)F: 0.0
CS[C@H](c1nnc(O)o1)[C@H](OC(C)(C)C)OC(F)(F)F: 0.6